# Computed tautomers (isolated molecules, 298.15 K, from a machine-learned potential, ±1.7 kJ/mol)

tautomer A: tautomer B; ΔH (A to B) (kJ/mol); ΔG (A to B) (kJ/mol); B at equilibrium (%)
- O=C1NC(Br)C1[N+](=O)[O-]: [O-][N+](O)=C1C(O)=NC1Br; 122.9; 122.1; <1
- O=C1NC(Br)C1[N+](=O)[O-]: O=[N+]([O-])C1=C(O)NC1Br; 91.4; 92.9; <1
- O=C1NC(Br)C1[N+](=O)[O-]: O=C1NC(Br)C1=[N+]([O-])O; 59.3; 59.8; <1
- O=C1NC(Br)C1[N+](=O)[O-]: O=[N+]([O-])C1C(O)=NC1Br; 64.8; 65.6; <1